Molecules relaxed and distorted: calculated positions (Å); atoms in the order of the SMILES, hydrogens last

N#CC/N=C/C=C\c1ccccc1:

Relaxed:
atom x y z
N1 2.162 0.642 2.891
C2 2.117 -0.511 2.828
C3 2.002 -1.974 2.700
N4 1.163 -2.455 1.618
C5 0.678 -1.613 0.787
C6 -0.136 -2.090 -0.320
C7 -0.782 -1.311 -1.206
C8 -0.890 0.155 -1.204
C9 -1.060 0.900 -0.033
C10 -1.152 2.286 -0.083
C11 -1.089 2.948 -1.303
C12 -0.947 2.216 -2.478
C13 -0.859 0.832 -2.428
H14 1.612 -2.368 3.636
H15 3.001 -2.393 2.574
H16 0.875 -0.543 0.859
H17 -0.169 -3.166 -0.436
H18 -1.269 -1.809 -2.037
H19 -1.148 0.394 0.918
H20 -1.281 2.845 0.832
H21 -1.163 4.025 -1.340
H22 -0.910 2.723 -3.432
H23 -0.753 0.264 -3.343

3.966 eV higher:
atom x y z
N1 2.155 0.708 2.837
C2 2.133 -0.503 2.794
C3 1.976 -1.820 2.717
N4 1.217 -2.536 1.640
C5 0.672 -1.656 0.813
C6 0.030 -2.095 -0.444
C7 -0.672 -1.239 -1.353
C8 -0.992 0.158 -1.255
C9 -1.014 0.967 -0.030
C10 -1.115 2.325 -0.173
C11 -1.161 2.896 -1.381
C12 -0.815 2.252 -2.378
C13 -0.823 0.873 -2.469
H14 1.652 -2.399 3.642
H15 3.067 -2.350 2.614
H16 0.905 -0.498 0.920
H17 -0.326 -3.086 -0.348
H18 -1.249 -1.876 -2.034
H19 -1.015 0.409 0.910
H20 -1.294 2.790 0.902
H21 -1.146 4.021 -1.253
H22 -0.848 2.726 -3.422
H23 -0.760 0.214 -3.451

C=C(C)C(=O)CC(=O)NC(C)=O:

2.139 eV higher:
atom x y z
C1 -0.641 1.531 1.979
C2 -1.751 0.600 1.285
C3 -2.652 0.056 2.158
C4 -1.514 0.475 -0.056
O5 -2.217 -0.387 -0.548
C6 -0.525 1.219 -0.939
C7 0.814 0.497 -0.973
O8 1.845 1.025 -0.624
N9 0.707 -0.798 -1.432
C10 1.703 -1.775 -1.582
C11 3.114 -1.414 -1.236
O12 1.369 -2.864 -1.986
H13 0.157 2.000 1.420
H14 -0.649 1.693 3.049
H15 -3.630 0.313 1.753
H16 -2.547 -1.023 2.061
H17 -2.618 0.326 3.210
H18 -0.948 1.228 -1.942
H19 -0.341 2.236 -0.610
H20 -0.221 -1.135 -1.656
H21 3.730 -2.285 -1.425
H22 3.448 -0.565 -1.828
H23 3.181 -1.109 -0.194

Relaxed:
atom x y z
C1 -0.641 1.531 1.979
C2 -1.566 0.755 1.401
C3 -2.652 0.056 2.158
C4 -1.514 0.475 -0.056
O5 -2.217 -0.387 -0.548
C6 -0.525 1.219 -0.939
C7 0.814 0.497 -0.973
O8 1.845 1.025 -0.624
N9 0.707 -0.798 -1.432
C10 1.703 -1.775 -1.582
C11 3.114 -1.414 -1.236
O12 1.369 -2.864 -1.986
H13 0.157 2.000 1.420
H14 -0.649 1.693 3.049
H15 -3.630 0.313 1.753
H16 -2.547 -1.023 2.061
H17 -2.618 0.326 3.210
H18 -0.948 1.228 -1.942
H19 -0.341 2.236 -0.610
H20 -0.221 -1.135 -1.656
H21 3.730 -2.285 -1.425
H22 3.448 -0.565 -1.828
H23 3.181 -1.109 -0.194